Calculated electron affinities of radicals (isolated molecules, 298.15 K, ±0.03 eV)

radical,anion,electron affinity (eV)
C=CS(=O)(=O)[CH]CCc1ccccc1,C=CS(=O)(=O)[CH-]CCc1ccccc1,2.257